Computed bonds broken and formed (gas phase, 298.15 K, bond dissociation enthalpies in kcal/mol, machine-learned potential, ±0.6 kcal/mol)

CCOC(=O)C(N)[N+](=O)[O-] + hydrogen chloride, Cl -> NC(C(=O)OCCl)[N+](=O)[O-] + methane, C: ΔH 8.2 kcal/mol
  broken: C-C in CCOC(=O)C(N)[N+](=O)[O-] 91.7, Cl-H in hydrogen chloride, Cl 103.0
  formed: C-Cl in NC(C(=O)OCCl)[N+](=O)[O-] 81.8, C-H in methane, C 104.7

CN(C)c1cccc(S(C)(=O)=O)c1 + methane, C -> Cc1ccc(S(C)(=O)=O)cc1N(C)C + hydrogen, [H][H]: ΔH 11.3 kcal/mol
  broken: C-H in CN(C)c1cccc(S(C)(=O)=O)c1 111.5, C-H in methane, C 104.7
  formed: C-C in Cc1ccc(S(C)(=O)=O)cc1N(C)C 100.8, H-H in hydrogen, [H][H] 104.1